Conformers of CNN[C@H]1C[C@@H](C(N)=O)CC[C@@H]1NCc1cccnc1 (computed, isolated molecules, atoms numbered as in the SMILES, hydrogens last, from a machine-learned potential, ±0.4 kJ/mol)

conformer: shape | relative energy (kJ/mol)
- 1: C1-N2-N3-C4 105°; N2-N3-C4-C5 -54°; C5-C6-C7-N8 -116°; C6-C7-N8-H30 -177°; C11-C12-N13-C14 89°; N3 on C4 equatorial; C7 on C6 equatorial; N13 on C12 equatorial | 0.00
- 2: C1-N2-N3-C4 103°; N2-N3-C4-C5 -54°; C5-C6-C7-N8 -146°; C6-C7-N8-H30 -3°; C11-C12-N13-C14 79°; N3 on C4 equatorial; C7 on C6 equatorial; N13 on C12 equatorial | 4.06
- 3: C1-N2-N3-C4 167°; N2-N3-C4-C5 -55°; C5-C6-C7-N8 -104°; C6-C7-N8-H30 178°; C11-C12-N13-C14 89°; N3 on C4 equatorial; C7 on C6 equatorial; N13 on C12 equatorial | 8.28
- 4: C1-N2-N3-C4 -163°; N2-N3-C4-C5 163°; C5-C6-C7-N8 -110°; C6-C7-N8-H30 174°; C11-C12-N13-C14 -54°; N3 on C4 equatorial; C7 on C6 equatorial; N13 on C12 equatorial; hydrogen bond N2-H···N13 2.28 Å | 10.31
- 5: C1-N2-N3-C4 91°; N2-N3-C4-C5 66°; C5-C6-C7-N8 -89°; C6-C7-N8-H30 168°; C11-C12-N13-C14 56°; N3 on C4 equatorial; C7 on C6 equatorial; N13 on C12 equatorial | 13.79